# Proton affinities (computed, gas phase, 298.15 K, machine-learned potential, ±0.5 kcal/mol)

## C#CCC=COCC=C

ion formed	atom	proton affinity (kcal/mol)
C#CCC=C[OH+]CC=C	O	199.4

## C#CCCOC=C

ion formed	atom	proton affinity (kcal/mol)
C#CCC[OH+]C=C	O	189.0

## C#CCCOC=CC#N

ion formed	atom	proton affinity (kcal/mol)
C#CCCOC=CC#[NH+]	N	201.7
C#CCC[OH+]C=CC#N	O	174.9

## C=CC=COCC(F)F

ion formed	atom	proton affinity (kcal/mol)
C=CC=C[OH+]CC(F)F	O	181.0

## C=CCC=COC

ion formed	atom	proton affinity (kcal/mol)
C=CCC=C[OH+]C	O	194.6

## C=CCC=COCC#N

ion formed	atom	proton affinity (kcal/mol)
C=CCC=COCC#[NH+]	N	185.2
C=CCC=C[OH+]CC#N	O	184.1

## C=CCC=COCF

ion formed	atom	proton affinity (kcal/mol)
C=CCC=C[OH+]CF	O	187.4

## C=CCCOC=C

ion formed	atom	proton affinity (kcal/mol)
C=CCC[OH+]C=C	O	192.2

## C=CCOC=C

ion formed	atom	proton affinity (kcal/mol)
C=CC[OH+]C=C	O	187.3

## C=CCOC=CC

ion formed	atom	proton affinity (kcal/mol)
C=CC[OH+]C=CC	O	192.3

## C=CCOC=CC(F)F

ion formed	atom	proton affinity (kcal/mol)
C=CC[OH+]C=CC(F)F	O	186.2

## C=CCOC=CCC

ion formed	atom	proton affinity (kcal/mol)
C=CC[OH+]C=CCC	O	192.8